**Conformers (calculated, gas phase, atoms numbered as in the SMILES, hydrogens last, ±0.4 kJ/mol)**

C=C[C@@H]1C(=O)NC(=O)[C@@H]1COC:

conformer: shape | ΔE (kJ/mol)
- 1: C1-C2-C3-C4 -125°; C7-C9-C10-O11 -58°; C9-C10-O11-C12 -180° | 0.00
- 2: C1-C2-C3-C4 -1°; C7-C9-C10-O11 174°; C9-C10-O11-C12 -180° | 4.55
- 3: C1-C2-C3-C4 15°; C7-C9-C10-O11 -55°; C9-C10-O11-C12 -176° | 6.36

C=C[C@@H]1C(=O)NC(=O)[C@@H]1F:

- 1: C1-C2-C3-C4 -117° | 0.00
- 2: C1-C2-C3-C4 -10° | 4.13
- 3: C1-C2-C3-C4 145° | 4.44
- 4: C1-C2-C3-C4 99° | 5.66

C=C[C@@H]1C(=O)NC(=O)[C@H]1N(C)C:

- 1: C1-C2-C3-C4 143°; C7-C9-N10-C11 48° | 0.00
- 2: C1-C2-C3-C4 -2°; C7-C9-N10-C11 47° | 2.25
- 3: C1-C2-C3-C4 -122°; C7-C9-N10-C11 -78° | 2.90
- 4: C1-C2-C3-C4 -115°; C7-C9-N10-C11 59° | 7.28
- 5: C1-C2-C3-C4 2°; C7-C9-N10-C11 -174° | 8.90